**Effects of one substituent, calculated (isolated molecules, 298.15 K, from a machine-learned potential, ±0.5 kcal/mol)**

Bond dissociation enthalpy

substituent: molecule, product, bond dissociation enthalpy (kcal/mol)
cyano: C#CC1CC(=O)N(C#N)C1, C#CC1[CH]C(=O)N(C#N)C1 + [H], 96.6
mercapto: C#CC1CC(=O)N(S)C1, C#CC1[CH]C(=O)N(S)C1 + [H], 96.7
isopropyl: C#CC1CC(=O)N(C(C)C)C1, C#CC1[CH]C(=O)N(C(C)C)C1 + [H], 96.8
aminomethyl: C#CC1CC(=O)N(CN)C1, C#CC1[CH]C(=O)N(CN)C1 + [H], 97.5
acetoxy: C#CC1CC(=O)N(OC(C)=O)C1, C#CC1[CH]C(=O)N(OC(C)=O)C1 + [H], 98.2

propynyl: CC#CC=C=CCF, CC#C[C]=C=CCF + [H], 82.2
ethynyl: C#CC=C=CCF, C#C[C]=C=CCF + [H], 83.2
4-fluorophenyl: FCC=C=Cc1ccc(F)cc1, FCC=C=[C]c1ccc(F)cc1 + [H], 87.3
acetyl: CC(=O)C=C=CCF, CC(=O)[C]=C=CCF + [H], 92.1
fluoro: FC=C=CCF, F[C]=C=CCF + [H], 103.4

Hydration of the carbonyl group with O

substituent: molecule, product, reaction enthalpy (kcal/mol)
mercapto: O=C(CS)c1ccccc1, OC(O)(CS)c1ccccc1, -7.2
amino: NCC(=O)c1ccccc1, NCC(O)(O)c1ccccc1, -7.0
carboxy: O=C(O)CC(=O)c1ccccc1, O=C(O)CC(O)(O)c1ccccc1, -7.0
cyano: N#CCC(=O)c1ccccc1, N#CCC(O)(O)c1ccccc1, -6.1
hydroxymethyl: O=C(CCO)c1ccccc1, OCCC(O)(O)c1ccccc1, -3.5